Computed positions (Å) and forces (eV/Å, ±0.009), a distorted molecule. Atoms in the order of the SMILES, hydrogens last

**C=C[C@@H](O/C=C\CO)c1ccc(Cl)cc1**

Energy above the relaxed shape: 0.416 eV

C1: at (-2.499, -1.936, -1.477); force (-0.483, -1.132, -0.258)
C2: at (-2.169, -0.674, -1.559); force (0.647, 1.607, -0.765)
C3: at (-1.572, 0.132, -0.448); force (0.784, 0.206, 0.064)
O4: at (-1.474, -0.653, 0.757); force (-0.252, -0.293, -1.706)
C5: at (-1.144, 0.061, 1.857); force (-0.904, -0.378, -1.318)
C6: at (-0.238, -0.379, 2.673); force (1.566, 0.735, 2.790)
C7: at (0.682, -1.517, 2.440); force (0.018, 0.106, 0.623)
O8: at (2.012, -1.100, 2.242); force (0.578, 0.652, -0.358)
C9: at (-0.174, 0.684, -0.854); force (-1.599, -0.258, 0.987)
C10: at (0.062, 2.046, -0.929); force (-1.181, 0.727, -0.072)
C11: at (1.307, 2.537, -1.228); force (1.191, -1.376, -0.075)
C12: at (2.348, 1.585, -1.385); force (0.146, 1.063, -0.207)
Cl13: at (3.937, 2.189, -1.796); force (-0.218, -0.097, 0.112)
C14: at (2.169, 0.219, -1.263); force (-2.453, 1.911, 0.426)
C15: at (0.856, -0.195, -0.981); force (1.196, -2.425, -0.458)
H16: at (-2.881, -2.470, -2.338); force (0.018, 0.034, 0.110)
H17: at (-2.410, -2.456, -0.548); force (0.028, -0.280, 0.324)
H18: at (-2.228, -0.125, -2.524); force (-0.042, -0.408, 0.773)
H19: at (-2.215, 0.988, -0.255); force (-0.151, 0.257, 0.123)
H20: at (-1.755, 0.908, 1.996); force (-0.481, 1.103, 0.426)
H21: at (-0.092, 0.221, 3.603); force (-0.033, -0.594, -0.808)
H22: at (0.710, -2.183, 3.295); force (-0.028, -0.038, 0.175)
H23: at (0.354, -2.073, 1.607); force (-0.509, -0.760, -1.036)
H24: at (2.011, -0.462, 1.509); force (0.004, -0.332, 0.385)
H25: at (-0.787, 2.727, -0.785); force (0.453, -0.198, -0.045)
H26: at (1.527, 3.575, -1.330); force (0.032, 0.461, -0.021)
H27: at (2.964, -0.419, -1.381); force (1.565, -1.473, -0.234)
H28: at (0.661, -1.298, -0.916); force (0.108, 1.177, 0.039)